Bond lengths and angles (computed, isolated molecules, atoms numbered as in the SMILES, hydrogens last):

C=C[C@H]1[C@@H](B(O)O)CC[C@H](Cl)N1C(=O)OC:

bond: length (Å)
C1=C2: 1.330
C2-C3: 1.502
C3-C4: 1.540
C4-B5: 1.589
B5-O6: 1.361
B5-O7: 1.366
C4-C8: 1.534
C8-C9: 1.519
C9-C10: 1.514
C10-Cl11: 1.835
C10-N12: 1.443
N12-C13: 1.402
C13=O14: 1.202
C13-O15: 1.342
O15-C16: 1.432
N12-C3: 1.486
C1-H17: 1.079
C1-H18: 1.082
C2-H19: 1.083
C3-H20: 1.095
C4-H21: 1.091
O6-H22: 0.960
O7-H23: 0.963
C8-H24: 1.090
C8-H25: 1.092
C9-H26: 1.093
C9-H27: 1.088
C10-H28: 1.081
C16-H29: 1.084
C16-H30: 1.086
C16-H31: 1.086

angle: value (degrees)
C1-C2-C3: 122.5
C2-C3-C4: 108.8
C2-C3-N12: 112.3
C4-C3-N12: 108.9
C3-C4-B5: 113.6
C3-C4-C8: 110.3
B5-C4-C8: 110.5
C4-B5-O6: 117.8
C4-B5-O7: 123.8
O6-B5-O7: 118.3
C4-C8-C9: 109.5
C8-C9-C10: 111.8
C9-C10-Cl11: 108.9
C9-C10-N12: 113.6

C=C[C@H]1[C@@H](B(O)O)CC[C@@H](Cl)N1C(=O)OC:

bond: length (Å)
C1=C2: 1.332
C2-C3: 1.507
C3-C4: 1.538
C4-B5: 1.584
B5-O6: 1.365
B5-O7: 1.361
C4-C8: 1.527
C8-C9: 1.520
C9-C10: 1.514
C10-Cl11: 1.843
C10-N12: 1.422
N12-C13: 1.379
C13=O14: 1.208
C13-O15: 1.342
O15-C16: 1.431
N12-C3: 1.477
C1-H17: 1.081
C1-H18: 1.082
C2-H19: 1.083
C3-H20: 1.086
C4-H21: 1.097
O6-H22: 0.958
O7-H23: 0.960
C8-H24: 1.094
C8-H25: 1.092
C9-H26: 1.088
C9-H27: 1.093
C10-H28: 1.083
C16-H29: 1.084
C16-H30: 1.086
C16-H31: 1.087

angle: value (degrees)
C1-C2-C3: 122.3
C2-C3-C4: 112.4
C2-C3-N12: 112.1
C4-C3-N12: 110.1
C3-C4-B5: 109.6
C3-C4-C8: 111.4
B5-C4-C8: 115.2
C4-B5-O6: 124.1
C4-B5-O7: 117.7
O6-B5-O7: 118.1
C4-C8-C9: 109.5
C8-C9-C10: 111.7
C9-C10-Cl11: 108.2
C9-C10-N12: 112.8